Computed conformers of O/N=C/[C@H](S[C@@H]1CCCO1)[C@@H]1[C@H]2CCC[C@H](CNc3cn[nH]n3)[C@@H]21 (gas phase, atoms numbered as in the SMILES, hydrogens last, machine-learned potential, ±0.004 eV)

conformer: shape | relative energy (eV)
1: H25-O1-N2-C3 179°; N2-C3-C4-S5 -112°; C3-C4-S5-C6 70°; C4-S5-C6-C7 -176°; C3-C4-C11-C12 -83° | 0.000
2: H25-O1-N2-C3 178°; N2-C3-C4-S5 -109°; C3-C4-S5-C6 76°; C4-S5-C6-C7 -173°; C3-C4-C11-C12 -84° | 0.070
3: H25-O1-N2-C3 -179°; N2-C3-C4-S5 112°; C3-C4-S5-C6 57°; C4-S5-C6-C7 162°; C3-C4-C11-C12 -89° | 0.125
4: H25-O1-N2-C3 180°; N2-C3-C4-S5 -120°; C3-C4-S5-C6 149°; C4-S5-C6-C7 -176°; C3-C4-C11-C12 19°; C11 on C12 equatorial; C17 on C16 axial; C11 on C24 equatorial | 0.268
5: H25-O1-N2-C3 178°; N2-C3-C4-S5 -116°; C3-C4-S5-C6 71°; C4-S5-C6-C7 -82°; C3-C4-C11-C12 -88° | 0.334